# Torsional profiles, computed (isolated molecules, the rest relaxed at each angle, atoms numbered as in the SMILES, hydrogens last, ±0.1 kcal/mol)

## CC1(O)OCCO1

| C1-C2-O3-H11 angle (degrees) | energy (kcal/mol) |
| --- | --- |
| -150 | 0.2 |
| -120 | 0.3 |
| -90 | 0.1 |
| -60 | 0.1 |
| -30 | 1.1 |
| 0 | 1.9 |
| 30 | 1.1 |
| 60 | 0.1 |
| 90 | 0.1 |
| 120 | 0.3 |
| 150 | 0.2 |
| 180 | 0.2 |

## CSC1=CCC[C@@H]1C

| C1-S2-C3-C4 angle (degrees) | energy (kcal/mol) |
| --- | --- |
| -150 | 1.4 |
| -120 | 1.9 |
| -90 | 3.2 |
| -60 | 3.8 |
| -30 | 1.6 |
| 0 | 0.0 |
| 30 | 1.4 |
| 60 | 3.3 |
| 90 | 3.7 |
| 120 | 3.8 |
| 150 | 3.2 |
| 180 | 3.2 |

## C=CC(C)=O

| C1-C2-C3-C4 angle (degrees) | energy (kcal/mol) |
| --- | --- |
| -150 | 1.3 |
| -120 | 3.7 |
| -90 | 5.6 |
| -60 | 3.6 |
| -30 | 1.1 |
| 0 | 0.0 |
| 30 | 1.1 |
| 60 | 3.6 |
| 90 | 5.6 |
| 120 | 3.7 |
| 150 | 1.3 |
| 180 | 0.6 |

## CC#Cc1cc(-c2ccc(N)cc2)no1

| C5-C6-C7-C8 angle (degrees) | energy (kcal/mol) |
| --- | --- |
| -150 | 0.3 |
| -120 | 2.0 |
| -90 | 3.5 |
| -60 | 2.0 |
| -30 | 0.3 |
| 0 | 0.0 |
| 30 | 0.3 |
| 60 | 2.0 |
| 90 | 3.5 |
| 120 | 2.0 |
| 150 | 0.3 |
| 180 | 0.0 |